**Conformers (calculated, isolated molecules, atoms numbered as in the SMILES, hydrogens last, machine-learned potential, ±0.4 kJ/mol)**

**Cc1c[nH]cc1NC(=O)[C@H]1C[C@H]([Si](C)(C)C)[C@@H]1C(=O)NCCO**

| conformer | shape | relative energy (kJ/mol) |
| --- | --- | --- |
| 1 | C5-C6-N7-C8 1°; C6-N7-C8-O9 -2°; N7-C8-C10-C11 26°; C11-C12-Si13-C14 -50°; C12-C17-C18-O19 -18°; hydrogen bond O23-H···O9 1.94 Å | 0.0 |
| 2 | C5-C6-N7-C8 1°; C6-N7-C8-O9 -2°; N7-C8-C10-C11 -172°; C11-C12-Si13-C14 175°; C12-C17-C18-O19 -136°; hydrogen bond N7-H···O19 2.04 Å; hydrogen bond O23-H···O19 1.97 Å | 5.8 |
| 3 | C5-C6-N7-C8 -1°; C6-N7-C8-O9 -1°; N7-C8-C10-C11 22°; C11-C12-Si13-C14 54°; C12-C17-C18-O19 27°; hydrogen bond N20-H···O9 1.95 Å | 10.7 |
| 4 | C5-C6-N7-C8 2°; C6-N7-C8-O9 -2°; N7-C8-C10-C11 34°; C11-C12-Si13-C14 -59°; C12-C17-C18-O19 13°; hydrogen bond N20-H···O9 1.96 Å | 11.7 |
| 5 | C5-C6-N7-C8 -1°; C6-N7-C8-O9 -1°; N7-C8-C10-C11 24°; C11-C12-Si13-C14 170°; C12-C17-C18-O19 21°; hydrogen bond N20-H···O9 1.94 Å | 14.4 |

**Cc1c[nH]cc1NC(=O)[C@H]1C[C@@H]([Si](C)(C)C)[C@@H]1C(=O)NCCO**

| conformer | shape | relative energy (kJ/mol) |
| --- | --- | --- |
| 1 | C5-C6-N7-C8 2°; C6-N7-C8-O9 -1°; N7-C8-C10-C11 -163°; C11-C12-Si13-C14 58°; C12-C17-C18-O19 -150°; hydrogen bond N7-H···O19 1.99 Å | 0.0 |
| 2 | C5-C6-N7-C8 0°; C6-N7-C8-O9 -1°; N7-C8-C10-C11 24°; C11-C12-Si13-C14 -175°; C12-C17-C18-O19 23°; hydrogen bond N20-H···O9 1.97 Å | 7.4 |
| 3 | C5-C6-N7-C8 2°; C6-N7-C8-O9 -2°; N7-C8-C10-C11 -165°; C11-C12-Si13-C14 -62°; C12-C17-C18-O19 -148°; hydrogen bond N7-H···O19 2.00 Å | 8.1 |
| 4 | C5-C6-N7-C8 0°; C6-N7-C8-O9 -1°; N7-C8-C10-C11 26°; C11-C12-Si13-C14 -59°; C12-C17-C18-O19 24°; hydrogen bond N20-H···O9 2.00 Å | 9.7 |
| 5 | C5-C6-N7-C8 2°; C6-N7-C8-O9 -1°; N7-C8-C10-C11 29°; C11-C12-Si13-C14 175°; C12-C17-C18-O19 17°; hydrogen bond N20-H···O9 2.02 Å | 10.7 |

**Cc1c[nH]cc1NC(=O)Nc1cc(C#N)cnc1N**

| conformer | shape | relative energy (kJ/mol) |
| --- | --- | --- |
| 1 | C5-C6-N7-C8 -110°; C6-N7-C8-O9 -168°; N7-C8-N10-C11 171°; C8-N10-C11-C12 -130°; N17-C18-N19-H30 144°; hydrogen bond N19-H···O9 1.91 Å | 0.0 |
| 2 | C5-C6-N7-C8 108°; C6-N7-C8-O9 167°; N7-C8-N10-C11 168°; C8-N10-C11-C12 -129°; N17-C18-N19-H30 11°; hydrogen bond N19-H···O9 1.90 Å | 0.3 |
| 3 | C5-C6-N7-C8 110°; C6-N7-C8-O9 164°; N7-C8-N10-C11 -178°; C8-N10-C11-C12 19°; N17-C18-N19-H30 -142° | 5.8 |
| 4 | C5-C6-N7-C8 6°; C6-N7-C8-O9 -3°; N7-C8-N10-C11 172°; C8-N10-C11-C12 -128°; N17-C18-N19-H30 144°; hydrogen bond N19-H···O9 1.94 Å | 12.4 |
| 5 | C5-C6-N7-C8 0°; C6-N7-C8-O9 1°; N7-C8-N10-C11 -169°; C8-N10-C11-C12 11°; N17-C18-N19-H30 -136° | 18.0 |

**Cc1c[nH]cc1OC1CCC1**

| conformer | shape | relative energy (kJ/mol) |
| --- | --- | --- |
| 1 | C5-C6-O7-C8 0°; C6-O7-C8-C9 -178° | 0.0 |
| 2 | C5-C6-O7-C8 1°; C6-O7-C8-C9 175° | 5.7 |
| 3 | C5-C6-O7-C8 -105°; C6-O7-C8-C9 75° | 7.1 |
| 4 | C5-C6-O7-C8 -89°; C6-O7-C8-C9 -48° | 8.1 |